Bonds broken and formed, calculated (gas phase, 298.15 K, bond dissociation enthalpies in kJ/mol, ±2 kJ/mol)

Nc1cccc2cc(CO)[nH]c12 + O (water) → OCc1cc2cccc(O)c2[nH]1 + N (ammonia): ΔH 14.0 kJ/mol
  broken: C-N in Nc1cccc2cc(CO)[nH]c12 434.7, O-H in O (water) 496.4
  formed: C-O in OCc1cc2cccc(O)c2[nH]1 468.5, N-H in N (ammonia) 448.6